Electron affinities of radicals (calculated, gas phase, 298.15 K, ±0.019 eV)

radical	anion	electron affinity (eV)
[O]Cc1ncco1	[O-]Cc1ncco1	2.244